**Vibrations, computed (gas phase, harmonic)**

**C=CCC(=C=O)CC=C, C8H10O**

Harmonic vibrations (cm^-1): 45, 65, 84, 88, 156, 171, 244, 335, 404, 412, 442, 527, 604, 637, 714, 800, 893, 929, 938, 942, 953, 953, 1020, 1022, 1109, 1120, 1214, 1233, 1267, 1308, 1312, 1325, 1329, 1437, 1453, 1454, 1479, 1480, 1689, 1691, 2173, 3034, 3035, 3084, 3085, 3141, 3141, 3154, 3154, 3236, 3237
Zero-point energy: 98.3 kcal/mol
Entropy at 298.15 K (vibrations below 60 cm^-1 counted as 60): 413.1 J/(mol K)
Rotational constants (GHz): 1.831, 1.239, 0.802

**C=CCC(=C=O)CO, C6H8O2**

Harmonic vibrations (cm^-1): 49, 70, 99, 164, 169, 247, 303, 380, 412, 491, 553, 630, 690, 790, 904, 944, 954, 974, 1019, 1049, 1111, 1198, 1225, 1259, 1310, 1327, 1352, 1418, 1444, 1454, 1484, 1507, 1691, 2174, 3035, 3045, 3094, 3102, 3143, 3156, 3238, 3832
Zero-point energy: 80.8 kcal/mol
Entropy at 298.15 K (vibrations below 60 cm^-1 counted as 60): 394.1 J/(mol K)
Rotational constants (GHz): 2.576, 1.423, 1.006

**C=CCC(=C=O)COC, C7H10O2**

Harmonic vibrations (cm^-1): 37, 61, 76, 95, 149, 167, 224, 235, 376, 403, 420, 506, 560, 631, 694, 795, 909, 941, 944, 954, 1011, 1019, 1111, 1137, 1184, 1212, 1220, 1253, 1308, 1312, 1328, 1388, 1440, 1454, 1474, 1484, 1491, 1498, 1519, 1691, 2174, 2999, 3010, 3042, 3062, 3091, 3099, 3142, 3145, 3155, 3237
Zero-point energy: 98.4 kcal/mol
Entropy at 298.15 K (vibrations below 60 cm^-1 counted as 60): 424.6 J/(mol K)
Rotational constants (GHz): 1.770, 1.246, 0.812

**C=CCC(=C=O)Cc1ccc(F)cc1, C12H11FO**

Harmonic vibrations (cm^-1): 21, 32, 57, 74, 85, 143, 167, 191, 300, 309, 364, 401, 420, 422, 424, 491, 516, 557, 626, 642, 679, 726, 769, 800, 831, 847, 858, 906, 938, 941, 954, 964, 977, 1021, 1035, 1109, 1117, 1176, 1188, 1217, 1230, 1256, 1265, 1303, 1312, 1320, 1327, 1353, 1437, 1448, 1454, 1480, 1481, 1552, 1645, 1659, 1690, 2174, 3030, 3038, 3082, 3084, 3139, 3154, 3179, 3181, 3214, 3215, 3234
Zero-point energy: 123.3 kcal/mol
Entropy at 298.15 K (vibrations below 60 cm^-1 counted as 60): 483.4 J/(mol K)
Rotational constants (GHz): 1.073, 0.400, 0.322

**C=CCC(=C=O)Cc1ccc(OC)cc1, C13H14O2**

Harmonic vibrations (cm^-1): 20, 31, 54, 66, 87, 98, 139, 167, 186, 241, 258, 304, 341, 365, 400, 416, 423, 465, 518, 520, 572, 626, 644, 680, 729, 762, 797, 825, 842, 851, 906, 933, 939, 952, 959, 978, 1021, 1031, 1083, 1114, 1126, 1183, 1184, 1194, 1213, 1217, 1232, 1256, 1283, 1307, 1316, 1327, 1337, 1363, 1436, 1452, 1453, 1479, 1480, 1481, 1506, 1518, 1554, 1631, 1664, 1690, 2172, 3021, 3030, 3035, 3082, 3082, 3088, 3139, 3153, 3158, 3172, 3174, 3205, 3218, 3234
Zero-point energy: 148.9 kcal/mol
Entropy at 298.15 K (vibrations below 60 cm^-1 counted as 60): 515.6 J/(mol K)
Rotational constants (GHz): 1.042, 0.316, 0.263

**C=CCC(=C=O)Cc1ccco1, C10H10O2**

Harmonic vibrations (cm^-1): 24, 49, 58, 85, 91, 153, 195, 245, 333, 356, 407, 436, 525, 611, 622, 628, 699, 741, 755, 794, 824, 877, 893, 903, 926, 941, 954, 959, 1022, 1028, 1102, 1115, 1166, 1191, 1218, 1246, 1253, 1291, 1309, 1324, 1334, 1421, 1444, 1453, 1468, 1479, 1550, 1640, 1690, 2178, 3031, 3048, 3084, 3098, 3140, 3154, 3236, 3255, 3267, 3292
Zero-point energy: 109.5 kcal/mol
Entropy at 298.15 K (vibrations below 60 cm^-1 counted as 60): 453.5 J/(mol K)
Rotational constants (GHz): 1.171, 0.725, 0.493